Enthalpies of homolysis, calculated (gas phase, 298.15 K, some bonds left out, from a machine-learned potential, ±0.6 kcal/mol)

**C[Si](C)(C[N+](=O)[O-])C1CCC2CCCC2C1**

bond: radicals formed | enthalpy of homolysis (kcal/mol)
C-Si: C[Si](C)C[N+](=O)[O-] + [CH]1CCC2CCCC2C1 | 88.0
C-Si: [CH3] + C[Si](C[N+](=O)[O-])C1CCC2CCCC2C1 | 92.7
C-Si: C[Si](C)C1CCC2CCCC2C1 + [CH2][N+](=O)[O-] | 93.4
C-H: C[Si](C)(C[N+](=O)[O-])[C]1CCC2CCCC2C1 + [H] | 93.7
C-H: C[Si](C)(C[N+](=O)[O-])C1CC[C]2CCCC2C1 + [H] | 95.5
C-H: C[Si](C)(C[N+](=O)[O-])C1CCC2CCC[C]2C1 + [H] | 95.6
C-H: C[Si](C)(C[N+](=O)[O-])C1CCC2C[CH]CC2C1 + [H] | 96.5
C-H: C[Si](C)(C[N+](=O)[O-])C1CCC2[CH]CCC2C1 + [H] | 97.0
C-H: C[Si](C)(C[N+](=O)[O-])C1CCC2CC[CH]C2C1 + [H] | 97.0
C-H: C[Si](C)(C[N+](=O)[O-])C1[CH]C2CCCC2CC1 + [H] | 98.1
C-H: C[Si](C)([CH][N+](=O)[O-])C1CCC2CCCC2C1 + [H] | 98.2
C-H: C[Si](C)(C[N+](=O)[O-])C1C[CH]C2CCCC2C1 + [H] | 98.8
C-H: C[Si](C)(C[N+](=O)[O-])C1[CH]CC2CCCC2C1 + [H] | 99.0
C-H: [CH2][Si](C)(C[N+](=O)[O-])C1CCC2CCCC2C1 + [H] | 101.4

**COC(C)(C)OC**

C-O: [CH3] + COC(C)(C)[O] | 83.5
C-C: CO[C](C)OC + [CH3] | 88.1
C-O: C[O] + CO[C](C)C | 89.9
C-H: [CH2]OC(C)(C)OC + [H] | 96.1
C-H: [CH2]C(C)(OC)OC + [H] | 103.2

**Nc1ccc(C=NOC(=O)CCCO)cc1**

N-O: [N]=Cc1ccc(N)cc1 + [O]C(=O)CCCO | 52.7
C-O: Nc1ccc(C=N[O])cc1 + O=[C]CCCO | 73.1
C-C: [CH2]C(=O)ON=Cc1ccc(N)cc1 + [CH2]CO | 87.5
C-C: [CH2]CC(=O)ON=Cc1ccc(N)cc1 + [CH2]O | 87.9
N-H: [NH]c1ccc(C=NOC(=O)CCCO)cc1 + [H] | 91.0
C-H: Nc1ccc(C=NOC(=O)CC[CH]O)cc1 + [H] | 92.6
C-C: Nc1ccc(C=NO[C]=O)cc1 + [CH2]CCO | 92.8
C-H: Nc1ccc(C=NOC(=O)[CH]CCO)cc1 + [H] | 94.3
C-O: [CH2]CCC(=O)ON=Cc1ccc(N)cc1 + [OH] | 95.4
C-H: Nc1ccc(C=NOC(=O)C[CH]CO)cc1 + [H] | 99.0
O-H: Nc1ccc(C=NOC(=O)CCC[O])cc1 + [H] | 104.9
C-N: [NH2] + O=C(CCCO)ON=Cc1cc[c]cc1 | 105.7
C-H: Nc1c[c]c(C=NOC(=O)CCCO)cc1 + [H] | 113.0
C-H: Nc1[c]cc(C=NOC(=O)CCCO)cc1 + [H] | 113.4
C-C: Nc1cc[c]cc1 + [CH]=NOC(=O)CCCO | 114.7